Calculated electron affinities of radicals (isolated molecules, 298.15 K, from a machine-learned potential, ±0.02 eV)

| radical | anion | electron affinity (eV) |
| --- | --- | --- |
| FCC1=CN=N[N]1 | FCc1cnn[n-]1 | 3.685 |
| [CH2]S(=O)(=O)OCCC#CC | [CH2-]S(=O)(=O)OCCC#CC | 2.519 |
| [O]C(=O)c1ccc(Cc2ccccc2)cc1 | O=C([O-])c1ccc(Cc2ccccc2)cc1 | 3.626 |